# Isomers (calculated, isolated molecules, 298.15 K)

## C8H13NO (±0.2 kcal/mol)

isomer	enthalpy above the lowest of these (kcal/mol)
CC(=O)N/C(C)=C\C1CC1	0.0
CC(=O)N/C(C)=C/C1CC1	2.1

## C10H9NO (±0.5 kcal/mol)

isomer	enthalpy above the lowest of these (kcal/mol)
C[C@H]1O[C@@H]1c1ccc(C#N)cc1	0.0
N#Cc1ccc([C@H]2C[C@@H]2O)cc1	0.0
Cc1ccc([C@H]2O[C@@H]2C#N)cc1	6.2
N#C[C@H]1C[C@@H]1/C=C/c1ccco1	22.8

## C11H12ClNO4S2 (±0.3 kcal/mol)

isomer	enthalpy above the lowest of these (kcal/mol)
NS(=O)(=O)[C@]1(C(=O)Oc2ccccc2)SCC[C@H]1Cl	0.0
NS(=O)(=O)[C@]1(C(=O)Oc2ccccc2)SCC[C@@H]1Cl	1.5